Reaction enthalpies from bond strengths, computed (gas phase, 298.15 K, bond dissociation enthalpies in kcal/mol, ±0.5 kcal/mol)

Cc1cnco1 + S (hydrogen sulfide) -> Sc1cnco1 + C (methane)
Broken: C-C in Cc1cnco1 114.8, S-H in S (hydrogen sulfide) 90.9
Formed: C-S in Sc1cnco1 95.8, C-H in C (methane) 104.7
ΔH = 205.7 - 200.5 = 5.2 kcal/mol

ClCc1cnco1 + ClCl (chlorine) -> ClC(Cl)c1cnco1 + Cl (hydrogen chloride)
Broken: C-H in ClCc1cnco1 85.9, Cl-Cl in ClCl (chlorine) 57.8
Formed: C-Cl in ClC(Cl)c1cnco1 64.6, H-Cl in Cl (hydrogen chloride) 103.0
ΔH = 143.7 - 167.6 = -23.9 kcal/mol